Acidities (calculated, gas phase, 298.15 K, ±1.9 kJ/mol):

ON1CCOCC1

ion formed: atom; deprotonation enthalpy (kJ/mol)
[O-]N1CCOCC1: O; 1556

SC1CN(Cc2ccccc2)CCO1

[S-]C1CN(Cc2ccccc2)CCO1: S; 1456

SC1CN(Cl)CCO1

[S-]C1CN(Cl)CCO1: S; 1438

SC1CN(S)CCO1

[S-]C1CN(S)CCO1: S; 1426
[S-]N1CCOC(S)C1: S; 1439